## Conformers (calculated, gas phase, atoms numbered as in the SMILES, hydrogens last, ±0.4 kJ/mol)

### C#C[C@@H]1CNC[C@@]2(N)CCC[C@H]12

{"conformer": "1", "shape": "C6-C7-N8-H20 -63°; C2 on C3 axial; N8 on C7 axial; C9 on C7 equatorial; C11 on C12 equatorial", "delta_e_kj_per_mol": 0.0}
{"conformer": "2", "shape": "C6-C7-N8-H20 166°; C2 on C3 axial; N8 on C7 axial; C9 on C7 equatorial; C11 on C12 equatorial", "delta_e_kj_per_mol": 0.7}
{"conformer": "3", "shape": "C6-C7-N8-H20 -61°", "delta_e_kj_per_mol": 25.2}
{"conformer": "4", "shape": "C6-C7-N8-H20 53°", "delta_e_kj_per_mol": 26.9}

### C#C[C@@H]1CNC[C@]2(N)CCC[C@@H]12

{"conformer": "1", "shape": "C6-C7-N8-H20 35°; C2 on C3 equatorial; N8 on C7 axial; C9 on C7 equatorial; C11 on C12 equatorial", "delta_e_kj_per_mol": 0.0}
{"conformer": "2", "shape": "C6-C7-N8-H20 167°; C2 on C3 equatorial; N8 on C7 axial; C9 on C7 equatorial; C11 on C12 equatorial", "delta_e_kj_per_mol": 2.7}
{"conformer": "3", "shape": "C6-C7-N8-H20 -68°; C2 on C3 equatorial; N8 on C7 axial; C9 on C7 equatorial; C11 on C12 equatorial", "delta_e_kj_per_mol": 3.9}
{"conformer": "4", "shape": "C6-C7-N8-H20 -176°; C2 on C3 equatorial; N8 on C7 axial; C9 on C7 equatorial; C11 on C12 equatorial", "delta_e_kj_per_mol": 9.4}